Binding of pairs of molecules, computed (isolated molecules, best geometry found, against the relaxed molecules far apart, ±0.4 kJ/mol)

| pair | interaction energy (kJ/mol) |
| --- | --- |
| N#C[C@@H]1CS1 with N (ammonia) | -23.4 |
| CSCCCO with O (water) | -35.3 |
| O=C1C[C@@H]1Cl with O (water) | -22.2 |
| C#CCC[SiH3] with CN(C)C (trimethylamine) | -21.3 |
| CC(C)(C)C[SiH3] with CBr (bromomethane) | -11.4 |
| CSCC=C=O with c1ccoc1 (furan) | -18.9 |
| C#CC[P@@H]CCl with C1CO1 (ethylene oxide) | -20.2 |
| S/C=C/[C@@H]1CO1 with CCl (chloromethane) | -16.3 |
| C=C(C)/C=C/P with CO (methanol) | -17.0 |
| C=CC[C@@H](O)Cl with N#Cc1ccccc1 (benzonitrile) | -25.1 |
| CCC[C@@H]([SiH3])Cl with Cc1ccccc1 (toluene) | -20.6 |
| OC=O with COC (dimethyl ether) | -14.6 |